A relaxed molecule: computed positions (Å); atoms in the order of the SMILES, hydrogens last

COC(=O)C[C@@H](O)[C@@H](O)Cl

Double bond: C3=O4

C6 [C@@H]: H16, O7, C8 clockwise seen from C5
C8 [C@@H]: H18, O9, Cl10 clockwise seen from C6

| atom | x (Å) | y (Å) | z (Å) |
| --- | --- | --- | --- |
| C1 | -0.698 | -0.010 | 3.104 |
| O2 | -0.211 | -0.737 | 1.966 |
| C3 | -0.700 | -0.328 | 0.800 |
| O4 | -1.525 | 0.552 | 0.693 |
| C5 | -0.163 | -1.129 | -0.358 |
| C6 | 0.140 | -0.302 | -1.604 |
| O7 | -0.888 | 0.597 | -1.950 |
| C8 | 1.475 | 0.444 | -1.563 |
| O9 | 1.599 | 1.256 | -2.658 |
| Cl10 | 1.627 | 1.409 | -0.022 |
| H11 | -0.455 | 1.043 | 2.999 |
| H12 | -0.191 | -0.440 | 3.959 |
| H13 | -1.775 | -0.126 | 3.191 |
| H14 | -0.941 | -1.852 | -0.611 |
| H15 | 0.719 | -1.683 | -0.044 |
| H16 | 0.243 | -0.991 | -2.445 |
| H17 | -1.297 | 0.898 | -1.123 |
| H18 | 2.318 | -0.240 | -1.535 |
| H19 | 0.723 | 1.643 | -2.799 |